# Geometry (computed, isolated molecules, Å, at the energy minimum)

## C[S@@](=O)C[C@](O)(S)C#N, C4H7NO2S2

Rotational constants (GHz): 1.974, 0.794, 0.720

16
C[S@@](=O)C[C@](O)(S)C#N C4H7NO2S2
C 0.97 -1.49 1.97
S -0.44 -1.06 0.96
O -1.24 -0.07 1.73
C 0.49 -0.09 -0.26
C -0.47 0.79 -1.08
O -1.08 1.76 -0.30
S -1.67 -0.34 -1.91
C 0.31 1.48 -2.11
N 0.96 1.99 -2.92
H 1.44 -0.58 2.33
H 0.59 -2.08 2.80
H 1.66 -2.09 1.38
H 1.17 0.57 0.28
H 1.04 -0.78 -0.90
H -1.39 1.32 0.52
H -2.33 0.67 -2.50

## C[S@@](=O)C[C@H](O)C#N, C4H7NO2S

Rotational constants (GHz): 2.895, 1.211, 1.109

15
C[S@@](=O)C[C@H](O)C#N C4H7NO2S
C -2.02 -0.27 1.25
S -0.38 -0.80 0.77
O -0.55 -1.79 -0.34
C 0.10 0.74 -0.05
C 1.31 0.50 -0.95
O 1.01 -0.30 -2.06
C 2.44 -0.04 -0.16
N 3.31 -0.45 0.49
H -2.49 -1.12 1.75
H -1.93 0.57 1.94
H -2.57 0.01 0.36
H -0.73 1.08 -0.67
H 0.32 1.48 0.73
H 1.64 1.47 -1.34
H 0.51 -1.06 -1.73